Calculated interaction energies (isolated molecules, molecules kept rigid in the shapes that they have in contact, zero with the same shapes far apart, ±0.1 kcal/mol)

O=CC(F)F and c1ccoc1, C···C

{"distance_angstrom": 3.00, "energy_kcal_per_mol": -1.6}
{"distance_angstrom": 3.20, "energy_kcal_per_mol": -3.0}
{"distance_angstrom": 3.40, "energy_kcal_per_mol": -3.4}
{"distance_angstrom": 3.60, "energy_kcal_per_mol": -3.2}
{"distance_angstrom": 3.80, "energy_kcal_per_mol": -2.8}
{"distance_angstrom": 4.10, "energy_kcal_per_mol": -2.2}
{"distance_angstrom": 4.40, "energy_kcal_per_mol": -1.6}
{"distance_angstrom": 4.90, "energy_kcal_per_mol": -1.0}
{"distance_angstrom": 5.40, "energy_kcal_per_mol": -0.6}
{"distance_angstrom": 6.40, "energy_kcal_per_mol": -0.3}
{"distance_angstrom": 7.40, "energy_kcal_per_mol": -0.1}
{"distance_angstrom": 9.40, "energy_kcal_per_mol": 0.0}

CC(=O)CO[SiH3] and N, C···N

{"distance_angstrom": 2.75, "energy_kcal_per_mol": -2.1}
{"distance_angstrom": 2.95, "energy_kcal_per_mol": -3.9}
{"distance_angstrom": 3.15, "energy_kcal_per_mol": -4.3}
{"distance_angstrom": 3.35, "energy_kcal_per_mol": -4.0}
{"distance_angstrom": 3.55, "energy_kcal_per_mol": -3.6}
{"distance_angstrom": 3.85, "energy_kcal_per_mol": -2.8}
{"distance_angstrom": 4.15, "energy_kcal_per_mol": -2.1}
{"distance_angstrom": 4.65, "energy_kcal_per_mol": -1.4}
{"distance_angstrom": 5.15, "energy_kcal_per_mol": -0.9}
{"distance_angstrom": 6.15, "energy_kcal_per_mol": -0.4}
{"distance_angstrom": 7.15, "energy_kcal_per_mol": -0.2}
{"distance_angstrom": 9.15, "energy_kcal_per_mol": -0.1}

Cc1cnco1 and ClC(Cl)Cl, N···H

{"distance_angstrom": 1.78, "energy_kcal_per_mol": -2.5}
{"distance_angstrom": 1.98, "energy_kcal_per_mol": -5.2}
{"distance_angstrom": 2.18, "energy_kcal_per_mol": -5.8}
{"distance_angstrom": 2.38, "energy_kcal_per_mol": -5.5}
{"distance_angstrom": 2.58, "energy_kcal_per_mol": -4.8}
{"distance_angstrom": 2.88, "energy_kcal_per_mol": -3.7}
{"distance_angstrom": 3.18, "energy_kcal_per_mol": -2.8}
{"distance_angstrom": 3.68, "energy_kcal_per_mol": -1.7}
{"distance_angstrom": 4.18, "energy_kcal_per_mol": -1.1}
{"distance_angstrom": 5.18, "energy_kcal_per_mol": -0.5}
{"distance_angstrom": 6.18, "energy_kcal_per_mol": -0.3}
{"distance_angstrom": 8.18, "energy_kcal_per_mol": -0.1}

N#CC[P@@H]CN and NC=O, N···C

{"distance_angstrom": 2.75, "energy_kcal_per_mol": -6.7}
{"distance_angstrom": 2.95, "energy_kcal_per_mol": -9.7}
{"distance_angstrom": 3.15, "energy_kcal_per_mol": -10.4}
{"distance_angstrom": 3.35, "energy_kcal_per_mol": -10.0}
{"distance_angstrom": 3.55, "energy_kcal_per_mol": -9.2}
{"distance_angstrom": 3.85, "energy_kcal_per_mol": -7.7}
{"distance_angstrom": 4.15, "energy_kcal_per_mol": -6.4}
{"distance_angstrom": 4.65, "energy_kcal_per_mol": -4.6}
{"distance_angstrom": 5.15, "energy_kcal_per_mol": -3.4}
{"distance_angstrom": 6.15, "energy_kcal_per_mol": -1.8}
{"distance_angstrom": 7.15, "energy_kcal_per_mol": -1.0}
{"distance_angstrom": 9.15, "energy_kcal_per_mol": -0.4}